**Computed conformers (isolated molecules, atoms numbered as in the SMILES, hydrogens last, ±0.1 kcal/mol)**

CC[C@H]1C[C@H](S(N)(=O)=O)[C@@H]([N+](=O)[O-])CN1CSc1cnno1:

| conformer | shape | relative energy (kcal/mol) |
| --- | --- | --- |
| 1 | C1-C2-C3-C4 53°; C4-C5-S6-N7 170°; C5-S6-N7-H32 -105°; C5-C10-N11-O12 180°; C14-N15-C16-S17 74°; C2 on C3 equatorial; S6 on C5 axial; N11 on C10 axial; C16 on N15 equatorial | 0.00 |
| 2 | C1-C2-C3-C4 73°; C4-C5-S6-N7 -177°; C5-S6-N7-H32 -99°; C5-C10-N11-O12 12°; C14-N15-C16-S17 -69° | 0.43 |
| 3 | C1-C2-C3-C4 67°; C4-C5-S6-N7 -64°; C5-S6-N7-H32 112°; C5-C10-N11-O12 -176°; C14-N15-C16-S17 -72° | 1.32 |
| 4 | C1-C2-C3-C4 61°; C4-C5-S6-N7 172°; C5-S6-N7-H32 -104°; C5-C10-N11-O12 -10°; C14-N15-C16-S17 131°; C2 on C3 equatorial; S6 on C5 axial; N11 on C10 axial; C16 on N15 equatorial | 1.98 |
| 5 | C1-C2-C3-C4 -61°; C4-C5-S6-N7 72°; C5-S6-N7-H32 108°; C5-C10-N11-O12 -165°; C14-N15-C16-S17 -68° | 2.51 |

CC[C@H]1C[C@@H](S(N)(=O)=O)[C@H]([N+](=O)[O-])CN1CSc1cnno1:

| conformer | shape | relative energy (kcal/mol) |
| --- | --- | --- |
| 1 | C1-C2-C3-C4 -64°; C4-C5-S6-N7 -176°; C5-S6-N7-H32 114°; C5-C10-N11-O12 121°; C14-N15-C16-S17 -59°; C2 on C3 equatorial; S6 on C5 equatorial; N11 on C10 equatorial; C16 on N15 equatorial | 0.00 |
| 2 | C1-C2-C3-C4 56°; C4-C5-S6-N7 -176°; C5-S6-N7-H32 -114°; C5-C10-N11-O12 -58°; C14-N15-C16-S17 -73°; C2 on C3 equatorial; S6 on C5 equatorial; N11 on C10 equatorial; C16 on N15 equatorial | 0.71 |
| 3 | C1-C2-C3-C4 56°; C4-C5-S6-N7 -70°; C5-S6-N7-H32 124°; C5-C10-N11-O12 -45°; C14-N15-C16-S17 -72°; C2 on C3 equatorial; S6 on C5 equatorial; N11 on C10 equatorial; C16 on N15 equatorial | 0.82 |
| 4 | C1-C2-C3-C4 144°; C4-C5-S6-N7 68°; C5-S6-N7-H32 113°; C5-C10-N11-O12 -58°; C14-N15-C16-S17 -65°; C2 on C3 equatorial; S6 on C5 equatorial; N11 on C10 equatorial; C16 on N15 equatorial | 1.60 |
| 5 | C1-C2-C3-C4 57°; C4-C5-S6-N7 69°; C5-S6-N7-H32 113°; C5-C10-N11-O12 124°; C14-N15-C16-S17 -69°; C2 on C3 equatorial; S6 on C5 equatorial; N11 on C10 equatorial; C16 on N15 equatorial | 2.02 |

CC[C@H]1C[C@@H](S(N)(=O)=O)[C@@H]([N+](=O)[O-])CN1CSc1cnno1:

| conformer | shape | relative energy (kcal/mol) |
| --- | --- | --- |
| 1 | C1-C2-C3-C4 56°; C4-C5-S6-N7 33°; C5-S6-N7-H32 90°; C5-C10-N11-O12 -8°; C14-N15-C16-S17 -69°; C2 on C3 equatorial; S6 on C5 equatorial; N11 on C10 axial; C16 on N15 equatorial | 0.00 |
| 2 | C1-C2-C3-C4 146°; C4-C5-S6-N7 33°; C5-S6-N7-H32 -139°; C5-C10-N11-O12 -9°; C14-N15-C16-S17 -61°; C2 on C3 equatorial; S6 on C5 equatorial; N11 on C10 axial; C16 on N15 equatorial | 1.70 |
| 3 | C1-C2-C3-C4 -72°; C4-C5-S6-N7 33°; C5-S6-N7-H32 90°; C5-C10-N11-O12 173°; C14-N15-C16-S17 82°; C2 on C3 equatorial; S6 on C5 equatorial; N11 on C10 axial; C16 on N15 equatorial | 2.68 |
| 4 | C1-C2-C3-C4 51°; C4-C5-S6-N7 34°; C5-S6-N7-H32 -141°; C5-C10-N11-O12 -7°; C14-N15-C16-S17 83°; C2 on C3 equatorial; S6 on C5 equatorial; N11 on C10 axial; C16 on N15 equatorial; hydrogen bond N7-H···O12 2.27 Å | 3.55 |
| 5 | C1-C2-C3-C4 64°; C4-C5-S6-N7 176°; C5-S6-N7-H32 -100°; C5-C10-N11-O12 -106°; C14-N15-C16-S17 -126°; C2 on C3 equatorial; S6 on C5 equatorial; N11 on C10 axial; C16 on N15 axial | 3.58 |

CC[C@H]1C[C@](SC)(S(N)(=O)=O)C[C@H]2CCCC[C@@H]2[C@H]1CO:

| conformer | shape | relative energy (kcal/mol) |
| --- | --- | --- |
| 1 | C1-C2-C3-C4 169°; C4-C5-S6-C7 -29°; C4-C5-S8-N9 75°; C5-S8-N9-H33 95°; C18-C19-C20-O21 -67°; C12 on C13 equatorial; C19 on C18 equatorial | 0.00 |
| 2 | C1-C2-C3-C4 168°; C4-C5-S6-C7 -171°; C4-C5-S8-N9 -50°; C5-S8-N9-H33 121°; C18-C19-C20-O21 -65°; C12 on C13 equatorial; C19 on C18 equatorial | 2.41 |
| 3 | C1-C2-C3-C4 76°; C4-C5-S6-C7 81°; C4-C5-S8-N9 -177°; C5-S8-N9-H33 -58°; C18-C19-C20-O21 179°; C12 on C13 equatorial; C19 on C18 equatorial | 2.60 |
| 4 | C1-C2-C3-C4 57°; C4-C5-S6-C7 -40°; C4-C5-S8-N9 175°; C5-S8-N9-H33 -56°; C18-C19-C20-O21 -73°; C12 on C13 equatorial; C19 on C18 equatorial | 3.28 |
| 5 | C1-C2-C3-C4 73°; C4-C5-S6-C7 -169°; C4-C5-S8-N9 -167°; C5-S8-N9-H33 117°; C18-C19-C20-O21 -68°; C12 on C13 equatorial; C19 on C18 equatorial | 3.66 |